Computed positions (pm) and forces (nN, ±0.014), one bond to hydrogen stretched or pressed. Atoms in the order of the SMILES, hydrogens last

molecule	bond	relaxed length (pm)	length (pm)	force on H, away from its neighbour (nN)	energy above the relaxed shape (zJ)
CC#C[C@H](C[C@H]1CO1)N=O	C1–H11	108.8	100.0	6.013	24

## CC#C[C@H](C[C@H]1CO1)N=O

atom x y z Fx Fy Fz
C1 357.1 107.2 157.5 -0.176 -1.035 -5.576
C2 227.6 51.2 120.0 -0.051 -0.046 -0.112
C3 121.4 3.6 88.6 0.049 0.012 0.001
C4 -8.4 -52.0 53.4 -0.018 0.021 -0.001
C5 -77.3 27.6 -57.5 -0.002 0.039 -0.016
C6 -206.0 -36.6 -100.0 -0.005 -0.025 0.032
C7 -246.0 -40.8 -240.2 0.040 -0.009 -0.029
O8 -191.5 -156.7 -176.4 -0.018 0.028 -0.008
N9 -95.8 -40.4 176.4 -0.023 -0.049 0.027
O10 -131.3 -147.2 219.1 0.017 0.045 -0.013
H11 360.2 125.0 255.9 0.186 1.075 5.913
H12 437.2 37.8 132.8 0.002 -0.003 -0.115
H13 375.2 200.8 105.1 0.014 -0.004 -0.119
H14 -1.3 -157.6 27.0 -0.002 -0.016 0.002
H15 -95.3 129.2 -22.0 0.005 -0.029 -0.002
H16 -9.6 32.9 -142.8 0.008 0.001 -0.002
H17 -284.2 -42.4 -25.1 -0.006 0.001 0.006
H18 -181.5 4.6 -314.4 -0.018 -0.002 0.005
H19 -350.8 -48.0 -266.0 -0.001 -0.001 0.003